**Bond lengths and angles (calculated, gas phase, atoms numbered as in the SMILES, hydrogens last)**

N[C@@]1(C(=O)O)C[C@@](Cl)(S(=O)(=O)c2cnn[nH]2)[C@H](Cl)[C@@H]1CCO:

bond: length (Å)
N1-C2: 1.458
C2-C3: 1.529
C3=O4: 1.201
C3-O5: 1.348
C2-C6: 1.544
C6-C7: 1.525
C7-Cl8: 1.771
C7-S9: 1.835
S9=O10: 1.432
S9=O11: 1.430
S9-C12: 1.737
C12:C13: 1.374
C13:N14: 1.356
N14:N15: 1.309
N15:N16: 1.329
C7-C17: 1.543
C17-Cl18: 1.784
C17-C19: 1.530
C19-C20: 1.522
C20-C21: 1.515
C21-O22: 1.422
C19-C2: 1.572
N16:C12: 1.350

angle: value (degrees)
N1-C2-C3: 107.2
N1-C2-C6: 110.5
N1-C2-C19: 114.3
C3-C2-C6: 108.9
C3-C2-C19: 111.0
C6-C2-C19: 104.9
C2-C3-O4: 125.9
C2-C3-O5: 111.7
O4-C3-O5: 122.4
C2-C6-C7: 107.2
C6-C7-Cl8: 113.1
C6-C7-S9: 111.9
C6-C7-C17: 105.0
Cl8-C7-S9: 104.9

N[C@@]1(C(=O)O)C[C@@](Cl)(S(=O)(=O)c2cnn[nH]2)[C@H](Cl)[C@H]1CCO:

bond: length (Å)
N1-C2: 1.453
C2-C3: 1.522
C3=O4: 1.206
C3-O5: 1.337
C2-C6: 1.548
C6-C7: 1.544
C7-Cl8: 1.772
C7-S9: 1.813
S9=O10: 1.435
S9=O11: 1.425
S9-C12: 1.736
C12:C13: 1.374
C13:N14: 1.355
N14:N15: 1.311
N15:N16: 1.327
C7-C17: 1.531
C17-Cl18: 1.771
C17-C19: 1.524
C19-C20: 1.528
C20-C21: 1.520
C21-O22: 1.419
C19-C2: 1.558
N16:C12: 1.352

angle: value (degrees)
N1-C2-C3: 111.7
N1-C2-C6: 109.2
N1-C2-C19: 109.7
C3-C2-C6: 113.4
C3-C2-C19: 108.5
C6-C2-C19: 104.2
C2-C3-O4: 123.5
C2-C3-O5: 112.9
O4-C3-O5: 123.6
C2-C6-C7: 106.4
C6-C7-Cl8: 111.1
C6-C7-S9: 107.8
C6-C7-C17: 103.0
Cl8-C7-S9: 108.3

N[C@@]1(C(=O)O)C[C@](Cl)(S(=O)(=O)c2cnn[nH]2)[C@@H](Cl)[C@@H]1CCO:

bond: length (Å)
N1-C2: 1.458
C2-C3: 1.521
C3=O4: 1.202
C3-O5: 1.341
C2-C6: 1.568
C6-C7: 1.528
C7-Cl8: 1.776
C7-S9: 1.814
S9=O10: 1.434
S9=O11: 1.425
S9-C12: 1.734
C12:C13: 1.374
C13:N14: 1.355
N14:N15: 1.311
N15:N16: 1.326
C7-C17: 1.529
C17-Cl18: 1.771
C17-C19: 1.526
C19-C20: 1.523
C20-C21: 1.521
C21-O22: 1.415
C19-C2: 1.561
N16:C12: 1.351

angle: value (degrees)
N1-C2-C3: 110.4
N1-C2-C6: 115.1
N1-C2-C19: 108.8
C3-C2-C6: 105.3
C3-C2-C19: 112.3
C6-C2-C19: 105.0
C2-C3-O4: 123.4
C2-C3-O5: 112.8
O4-C3-O5: 123.6
C2-C6-C7: 105.5
C6-C7-Cl8: 111.0
C6-C7-S9: 108.0
C6-C7-C17: 101.5
Cl8-C7-S9: 108.7

CC(=O)N1CCC[C@@H](C(F)(F)F)C1:

bond: length (Å)
C1-C2: 1.512
C2=O3: 1.220
C2-N4: 1.369
N4-C5: 1.455
C5-C6: 1.523
C6-C7: 1.526
C7-C8: 1.528
C8-C9: 1.507
C9-F10: 1.342
C9-F11: 1.340
C9-F12: 1.337
C8-C13: 1.533
C13-N4: 1.447

angle: value (degrees)
C1-C2-O3: 121.0
C1-C2-N4: 117.2
O3-C2-N4: 121.7
C2-N4-C5: 119.3
C2-N4-C13: 124.4
C5-N4-C13: 114.2
N4-C5-C6: 110.1
C5-C6-C7: 110.8
C6-C7-C8: 110.2
C7-C8-C9: 111.7
C7-C8-C13: 110.4
C9-C8-C13: 110.7
C8-C9-F10: 111.4
C8-C9-F11: 112.2

C=CC[C@@H]1CC[C@H](Cl)C1:

bond: length (Å)
C1=C2: 1.332
C2-C3: 1.495
C3-C4: 1.531
C4-C5: 1.545
C5-C6: 1.528
C6-C7: 1.520
C7-Cl8: 1.805
C7-C9: 1.523
C9-C4: 1.548

angle: value (degrees)
C1-C2-C3: 124.6
C2-C3-C4: 112.6
C3-C4-C5: 112.0
C3-C4-C9: 113.0
C5-C4-C9: 105.4
C4-C5-C6: 105.3
C5-C6-C7: 103.3
C6-C7-Cl8: 109.6
C6-C7-C9: 103.7
Cl8-C7-C9: 110.3
C7-C9-C4: 105.9

C[C@@]12CC[C@@]1(O)CO[C@@]2(Cl)Sc1cccc2ccncc12:

bond: length (Å)
C1-C2: 1.538
C2-C3: 1.552
C3-C4: 1.575
C4-C5: 1.551
C5-O6: 1.420
C5-C7: 1.507
C7-O8: 1.480
O8-C9: 1.415
C9-Cl10: 1.822
C9-S11: 1.826
S11-C12: 1.770
C12:C13: 1.375
C13:C14: 1.411
C14:C15: 1.370
C15:C16: 1.416
C16:C17: 1.415
C17:C18: 1.367
C18:N19: 1.360
N19:C20: 1.312
C20:C21: 1.421
C5-C2: 1.545
C21:C12: 1.426
C9-C2: 1.529
C21:C16: 1.415

angle: value (degrees)
C1-C2-C3: 107.1
C1-C2-C5: 112.6
C1-C2-C9: 107.5
C3-C2-C5: 86.8
C3-C2-C9: 138.6
C5-C2-C9: 100.2
C2-C3-C4: 86.2
C3-C4-C5: 85.8
C4-C5-O6: 100.7
C4-C5-C7: 143.7
C4-C5-C2: 87.2
O6-C5-C7: 108.0
O6-C5-C2: 115.0
C7-C5-C2: 99.9